**Bond dissociation enthalpy by substituent, computed (isolated molecules, 298.15 K, machine-learned potential, ±0.4 kcal/mol)**

| substituent | molecule | product | bond dissociation enthalpy (kcal/mol) |
| --- | --- | --- | --- |
| H | COCOCS | [CH2]OC + [O]CS | 88.8 |
| vinyl | C=CCOCOCS | [CH2]OCC=C + [O]CS | 88.9 |
| mercapto | SCOCOCS | [O]CS + [CH2]OCS | 89.2 |
| 4-cyanophenyl | N#Cc1ccc(COCOCS)cc1 | [CH2]OCc1ccc(C#N)cc1 + [O]CS | 89.4 |
| difluoromethyl | FC(F)COCOCS | [CH2]OCC(F)F + [O]CS | 89.5 |
| nitro | O=[N+]([O-])COCOCS | [CH2]OC[N+](=O)[O-] + [O]CS | 91.1 |

| substituent | molecule | product | bond dissociation enthalpy (kcal/mol) |
| --- | --- | --- | --- |
| methylsulfonyl | CC(Br)CS(C)(=O)=O | [CH3] + CS(=O)(=O)C[CH]Br | 87.7 |
| mercapto | CC(Br)CS | [CH3] + SC[CH]Br | 88.9 |
| H | CC(C)Br | [CH3] + C[CH]Br | 89.5 |
| methyl | CCC(C)Br | CC[CH]Br + [CH3] | 89.8 |
| vinyl | C=CCC(C)Br | C=CC[CH]Br + [CH3] | 90.0 |
| acetoxy | CC(=O)OCC(C)Br | CC(=O)OC[CH]Br + [CH3] | 90.1 |
| carbamoyl | CC(Br)CC(N)=O | [CH3] + NC(=O)C[CH]Br | 90.1 |
| nitro | CC(Br)C[N+](=O)[O-] | [CH3] + O=[N+]([O-])C[CH]Br | 90.2 |
| carboxy | CC(Br)CC(=O)O | [CH3] + O=C(O)C[CH]Br | 90.3 |
| amino | CC(Br)CN | [CH3] + NC[CH]Br | 90.3 |
| ethynyl | C#CCC(C)Br | C#CC[CH]Br + [CH3] | 91.0 |
| fluoro | CC(Br)CF | [CH3] + FC[CH]Br | 91.0 |

| substituent | molecule | product | bond dissociation enthalpy (kcal/mol) |
| --- | --- | --- | --- |
| dimethylphosphino | C=CC(OC(=O)CP(C)C)SC | [CH]=CC(OC(=O)CP(C)C)SC + [H] | 111.9 |
| 4-methoxyphenyl | C=CC(OC(=O)Cc1ccc(OC)cc1)SC | [CH]=CC(OC(=O)Cc1ccc(OC)cc1)SC + [H] | 112.0 |
| methylthio | C=CC(OC(=O)CSC)SC | [CH]=CC(OC(=O)CSC)SC + [H] | 112.0 |
| cyano | C=CC(OC(=O)CC#N)SC | [CH]=CC(OC(=O)CC#N)SC + [H] | 112.1 |
| H | C=CC(OC(C)=O)SC | [CH]=CC(OC(C)=O)SC + [H] | 112.1 |
| isopropyl | C=CC(OC(=O)CC(C)C)SC | [CH]=CC(OC(=O)CC(C)C)SC + [H] | 112.4 |